# Conformers (calculated, isolated molecules, atoms numbered as in the SMILES, hydrogens last, from a machine-learned potential, ±0.1 kcal/mol)

## FC(F)(F)OCOCc1ccco1

conformer: shape | energy above the lowest (kcal/mol)
- 1: F1-C2-O5-C6 56°; C2-O5-C6-O7 78°; O5-C6-O7-C8 64°; C6-O7-C8-C9 59°; O7-C8-C9-C10 -108° | 0.00
- 2: F1-C2-O5-C6 -178°; C2-O5-C6-O7 -135°; O5-C6-O7-C8 75°; C6-O7-C8-C9 69°; O7-C8-C9-C10 -111° | 0.39
- 3: F1-C2-O5-C6 175°; C2-O5-C6-O7 80°; O5-C6-O7-C8 67°; C6-O7-C8-C9 69°; O7-C8-C9-C10 88° | 0.75
- 4: F1-C2-O5-C6 57°; C2-O5-C6-O7 77°; O5-C6-O7-C8 66°; C6-O7-C8-C9 -92°; O7-C8-C9-C10 109° | 1.68
- 5: F1-C2-O5-C6 167°; C2-O5-C6-O7 69°; O5-C6-O7-C8 65°; C6-O7-C8-C9 167°; O7-C8-C9-C10 -6° | 1.91

## C=CCC(=O)O[C@@H](C)CC1CCC1

- 1: C1-C2-C3-C4 130°; C2-C3-C4-O5 15°; C3-C4-O6-C7 -178°; C4-O6-C7-C8 82°; O6-C7-C9-C10 64° | 0.00
- 2: C1-C2-C3-C4 125°; C2-C3-C4-O5 53°; C3-C4-O6-C7 178°; C4-O6-C7-C8 133°; O6-C7-C9-C10 65° | 0.10
- 3: C1-C2-C3-C4 119°; C2-C3-C4-O5 -126°; C3-C4-O6-C7 -180°; C4-O6-C7-C8 81°; O6-C7-C9-C10 63° | 0.17
- 4: C1-C2-C3-C4 129°; C2-C3-C4-O5 21°; C3-C4-O6-C7 -179°; C4-O6-C7-C8 86°; O6-C7-C9-C10 65° | 0.21
- 5: C1-C2-C3-C4 129°; C2-C3-C4-O5 16°; C3-C4-O6-C7 -178°; C4-O6-C7-C8 83°; O6-C7-C9-C10 63° | 0.22